**Enthalpies of isomers (calculated, gas phase, 298.15 K, ±1.2 kJ/mol)**

**C11H10F2N4O**

isomer                             ΔH relative to the lowest isomer listed (kJ/mol)
C#CO/N=C\C(F)(F)/C=C(\CN)c1ccnnc1  11
C#CO/N=C\C(F)(F)/C=C(/CN)c1ccnnc1  9
C#CO/N=C/C(F)(F)/C=C(/CN)c1ccnnc1  3
C#CO/N=C/C(F)(F)/C=C(\CN)c1ccnnc1  0

**C4H9BrO**

isomer          ΔH relative to the lowest isomer listed (kJ/mol)
C[C@@H](CO)CBr  11
CC[C@@H](Br)CO  4
C[C@@H](O)CCBr  1
CC[C@@H](O)CBr  0

**C9H11NOSi**

isomer                    ΔH relative to the lowest isomer listed (kJ/mol)
[SiH3]/C=C\C=N/Oc1ccccc1  12
[SiH3]/C=C\C=N\Oc1ccccc1  6
[SiH3]/C=C/C=N\Oc1ccccc1  5
[SiH3]/C=C/C=N/Oc1ccccc1  0